**Bond dissociation enthalpies, computed (isolated molecules, 298.15 K, some bonds left out, from a machine-learned potential, ±0.6 kcal/mol)**

**COC(=O)c1ccc(CN)[nH]1**

{"bond": "C-H", "radicals_formed": "COC(=O)c1[c]cc(CN)[nH]1 + [H] (hydrogen atom)", "bond_dissociation_enthalpy_kcal_per_mol": 119.9}
{"bond": "C-H", "radicals_formed": "COC(=O)c1c[c]c(CN)[nH]1 + [H] (hydrogen atom)", "bond_dissociation_enthalpy_kcal_per_mol": 119.4}
{"bond": "C-C", "radicals_formed": "CO[C]=O + NCc1cc[c][nH]1", "bond_dissociation_enthalpy_kcal_per_mol": 118.3}
{"bond": "C-C", "radicals_formed": "COC(=O)c1cc[c][nH]1 + [CH2]N", "bond_dissociation_enthalpy_kcal_per_mol": 104.6}
{"bond": "N-H", "radicals_formed": "COC(=O)c1ccc(C[NH])[nH]1 + [H] (hydrogen atom)", "bond_dissociation_enthalpy_kcal_per_mol": 100.4}
{"bond": "C-O", "radicals_formed": "C[O] (methoxy radical) + NCc1ccc([C]=O)[nH]1", "bond_dissociation_enthalpy_kcal_per_mol": 100.0}
{"bond": "C-H", "radicals_formed": "[CH2]OC(=O)c1ccc(CN)[nH]1 + [H] (hydrogen atom)", "bond_dissociation_enthalpy_kcal_per_mol": 98.8}
{"bond": "N-H", "radicals_formed": "COC(=O)C1=CC=C(CN)[N]1 + [H] (hydrogen atom)", "bond_dissociation_enthalpy_kcal_per_mol": 98.1}
{"bond": "C-O", "radicals_formed": "[CH3] (methyl radical) + NCc1ccc(C([O])=O)[nH]1", "bond_dissociation_enthalpy_kcal_per_mol": 88.4}
{"bond": "C-H", "radicals_formed": "COC(=O)c1ccc([CH]N)[nH]1 + [H] (hydrogen atom)", "bond_dissociation_enthalpy_kcal_per_mol": 81.4}
{"bond": "C-N", "radicals_formed": "[CH2]c1ccc(C(=O)OC)[nH]1 + [NH2] (amino radical)", "bond_dissociation_enthalpy_kcal_per_mol": 71.7}

**C[Si](C)(C)CC(=O)CC(N)=O**

{"bond": "N-H", "radicals_formed": "C[Si](C)(C)CC(=O)CC([NH])=O + [H] (hydrogen atom)", "bond_dissociation_enthalpy_kcal_per_mol": 114.1}
{"bond": "C-N", "radicals_formed": "C[Si](C)(C)CC(=O)C[C]=O + [NH2] (amino radical)", "bond_dissociation_enthalpy_kcal_per_mol": 102.2}
{"bond": "C-H", "radicals_formed": "[CH2][Si](C)(C)CC(=O)CC(N)=O + [H] (hydrogen atom)", "bond_dissociation_enthalpy_kcal_per_mol": 101.1}
{"bond": "C-H", "radicals_formed": "C[Si](C)(C)[CH]C(=O)CC(N)=O + [H] (hydrogen atom)", "bond_dissociation_enthalpy_kcal_per_mol": 95.9}
{"bond": "C-Si", "radicals_formed": "[CH3] (methyl radical) + C[Si](C)CC(=O)CC(N)=O", "bond_dissociation_enthalpy_kcal_per_mol": 92.5}
{"bond": "C-H", "radicals_formed": "C[Si](C)(C)CC(=O)[CH]C(N)=O + [H] (hydrogen atom)", "bond_dissociation_enthalpy_kcal_per_mol": 91.9}
{"bond": "C-Si", "radicals_formed": "C[Si](C)C + [CH2]C(=O)CC(N)=O", "bond_dissociation_enthalpy_kcal_per_mol": 89.3}
{"bond": "C-C", "radicals_formed": "[CH2][Si](C)(C)C + NC(=O)C[C]=O", "bond_dissociation_enthalpy_kcal_per_mol": 87.6}
{"bond": "C-C", "radicals_formed": "[CH2]C(=O)C[Si](C)(C)C + N[C]=O", "bond_dissociation_enthalpy_kcal_per_mol": 84.1}
{"bond": "C-C", "radicals_formed": "C[Si](C)(C)C[C]=O + [CH2]C(N)=O", "bond_dissociation_enthalpy_kcal_per_mol": 82.1}

**CC(C)(C)c1cccc(NC(=O)CBr)c1**

{"bond": "C-H", "radicals_formed": "CC(C)(C)c1cc[c]c(NC(=O)CBr)c1 + [H] (hydrogen atom)", "bond_dissociation_enthalpy_kcal_per_mol": 113.6}
{"bond": "C-N", "radicals_formed": "CC(C)(C)c1c[c]ccc1 + [NH]C(=O)CBr", "bond_dissociation_enthalpy_kcal_per_mol": 112.7}
{"bond": "C-H", "radicals_formed": "CC(C)(C)c1c[c]cc(NC(=O)CBr)c1 + [H] (hydrogen atom)", "bond_dissociation_enthalpy_kcal_per_mol": 112.6}
{"bond": "C-H", "radicals_formed": "CC(C)(C)c1[c]ccc(NC(=O)CBr)c1 + [H] (hydrogen atom)", "bond_dissociation_enthalpy_kcal_per_mol": 112.1}
{"bond": "C-H", "radicals_formed": "CC(C)(C)c1[c]c(NC(=O)CBr)ccc1 + [H] (hydrogen atom)", "bond_dissociation_enthalpy_kcal_per_mol": 111.8}
{"bond": "C-H", "radicals_formed": "[CH2]C(C)(C)c1cccc(NC(=O)CBr)c1 + [H] (hydrogen atom)", "bond_dissociation_enthalpy_kcal_per_mol": 102.4}
{"bond": "C-C", "radicals_formed": "C[C](C)C (tert-butyl radical) + O=C(CBr)Nc1c[c]ccc1", "bond_dissociation_enthalpy_kcal_per_mol": 98.9}
{"bond": "N-H", "radicals_formed": "CC(C)(C)c1cccc([N]C(=O)CBr)c1 + [H] (hydrogen atom)", "bond_dissociation_enthalpy_kcal_per_mol": 97.3}
{"bond": "C-H", "radicals_formed": "CC(C)(C)c1cccc(NC(=O)[CH]Br)c1 + [H] (hydrogen atom)", "bond_dissociation_enthalpy_kcal_per_mol": 93.9}
{"bond": "C-C", "radicals_formed": "CC(C)(C)c1cccc(N[C]=O)c1 + [CH2]Br", "bond_dissociation_enthalpy_kcal_per_mol": 86.2}
{"bond": "C-N", "radicals_formed": "CC(C)(C)c1cccc([NH])c1 + O=[C]CBr", "bond_dissociation_enthalpy_kcal_per_mol": 84.5}
{"bond": "C-C", "radicals_formed": "[CH3] (methyl radical) + C[C](C)c1cccc(NC(=O)CBr)c1", "bond_dissociation_enthalpy_kcal_per_mol": 76.1}
{"bond": "C-Br", "radicals_formed": "[CH2]C(=O)Nc1cccc(C(C)(C)C)c1 + [Br] (bromine atom)", "bond_dissociation_enthalpy_kcal_per_mol": 65.9}

**CC(C)C1(C(C)C(C)(C)C)CC(CN)(C(C)(C)C)Cc2cnsc21**

{"bond": "C-H", "radicals_formed": "CC(C)C1(C(C)C(C)(C)C)CC(CN)(C(C)(C)C)Cc2[c]nsc21 + [H] (hydrogen atom)", "bond_dissociation_enthalpy_kcal_per_mol": 110.9}
{"bond": "C-H", "radicals_formed": "[CH2]C(C)(C)C1(CN)Cc2cnsc2C(C(C)C)(C(C)C(C)(C)C)C1 + [H] (hydrogen atom)", "bond_dissociation_enthalpy_kcal_per_mol": 101.2}
{"bond": "C-H", "radicals_formed": "[CH2]C(C)C1(C(C)C(C)(C)C)CC(CN)(C(C)(C)C)Cc2cnsc21 + [H] (hydrogen atom)", "bond_dissociation_enthalpy_kcal_per_mol": 100.9}
{"bond": "C-H", "radicals_formed": "[CH2]C(C)(C)C(C)C1(C(C)C)CC(CN)(C(C)(C)C)Cc2cnsc21 + [H] (hydrogen atom)", "bond_dissociation_enthalpy_kcal_per_mol": 100.7}
{"bond": "C-H", "radicals_formed": "[CH2]C(C(C)(C)C)C1(C(C)C)CC(CN)(C(C)(C)C)Cc2cnsc21 + [H] (hydrogen atom)", "bond_dissociation_enthalpy_kcal_per_mol": 100.1}
{"bond": "N-H", "radicals_formed": "CC(C)C1(C(C)C(C)(C)C)CC(C[NH])(C(C)(C)C)Cc2cnsc21 + [H] (hydrogen atom)", "bond_dissociation_enthalpy_kcal_per_mol": 97.8}
{"bond": "C-H", "radicals_formed": "CC(C)C1(C(C)C(C)(C)C)[CH]C(CN)(C(C)(C)C)Cc2cnsc21 + [H] (hydrogen atom)", "bond_dissociation_enthalpy_kcal_per_mol": 94.5}
{"bond": "C-H", "radicals_formed": "C[C](C(C)(C)C)C1(C(C)C)CC(CN)(C(C)(C)C)Cc2cnsc21 + [H] (hydrogen atom)", "bond_dissociation_enthalpy_kcal_per_mol": 92.0}
{"bond": "C-H", "radicals_formed": "CC(C)C1(C(C)C(C)(C)C)CC(CN)(C(C)(C)C)[CH]c2cnsc21 + [H] (hydrogen atom)", "bond_dissociation_enthalpy_kcal_per_mol": 89.3}
{"bond": "C-H", "radicals_formed": "CC(C)C1(C(C)C(C)(C)C)CC([CH]N)(C(C)(C)C)Cc2cnsc21 + [H] (hydrogen atom)", "bond_dissociation_enthalpy_kcal_per_mol": 88.4}
{"bond": "C-C", "radicals_formed": "C[C](C)C1(CN)Cc2cnsc2C(C(C)C)(C(C)C(C)(C)C)C1 + [CH3] (methyl radical)", "bond_dissociation_enthalpy_kcal_per_mol": 82.4}
{"bond": "C-N", "radicals_formed": "[CH2]C1(C(C)(C)C)Cc2cnsc2C(C(C)C)(C(C)C(C)(C)C)C1 + [NH2] (amino radical)", "bond_dissociation_enthalpy_kcal_per_mol": 81.2}
{"bond": "C-C", "radicals_formed": "[CH3] (methyl radical) + C[CH]C1(C(C)C(C)(C)C)CC(CN)(C(C)(C)C)Cc2cnsc21", "bond_dissociation_enthalpy_kcal_per_mol": 79.8}
{"bond": "C-C", "radicals_formed": "CC(C)C1([CH]C(C)(C)C)CC(CN)(C(C)(C)C)Cc2cnsc21 + [CH3] (methyl radical)", "bond_dissociation_enthalpy_kcal_per_mol": 76.8}
{"bond": "C-C", "radicals_formed": "C[C](C)C(C)C1(C(C)C)CC(CN)(C(C)(C)C)Cc2cnsc21 + [CH3] (methyl radical)", "bond_dissociation_enthalpy_kcal_per_mol": 75.3}
{"bond": "C-C", "radicals_formed": "CC(C)C1(C(C)C(C)(C)C)C[C](CN)Cc2cnsc21 + C[C](C)C (tert-butyl radical)", "bond_dissociation_enthalpy_kcal_per_mol": 69.8}
{"bond": "C-C", "radicals_formed": "CC(C)C1(C(C)C(C)(C)C)C[C](C(C)(C)C)Cc2cnsc21 + [CH2]N", "bond_dissociation_enthalpy_kcal_per_mol": 68.5}
{"bond": "C-C", "radicals_formed": "C[CH]C1(C(C)C)CC(CN)(C(C)(C)C)Cc2cnsc21 + C[C](C)C (tert-butyl radical)", "bond_dissociation_enthalpy_kcal_per_mol": 68.0}
{"bond": "C-C", "radicals_formed": "C[CH]C (isopropyl radical) + CC([C]1CC(CN)(C(C)(C)C)Cc2cnsc21)C(C)(C)C", "bond_dissociation_enthalpy_kcal_per_mol": 51.3}
{"bond": "C-C", "radicals_formed": "CC(C)[C]1CC(CN)(C(C)(C)C)Cc2cnsc21 + C[CH]C(C)(C)C", "bond_dissociation_enthalpy_kcal_per_mol": 51.0}